Geometry (computed, isolated molecules, Å, at the energy minimum)

22
C7H11NO3
N 1.907 -0.828 -0.052
H -0.867 -0.964 -0.623
H -1.344 1.906 -2.694
O 0.298 -0.989 1.704
H 0.685 -1.694 3.545
H 2.802 0.117 2.188
O 1.912 -2.037 -0.161
H -2.524 2.084 -1.431
C -0.734 1.144 -0.828
C 2.320 -0.491 2.938
H -1.809 -0.562 -2.807
C 1.131 -1.069 2.787
C -0.389 -0.041 -0.327
O 2.742 -0.057 -0.498
C -2.510 0.130 -2.341
H -0.201 2.024 -0.481
H 1.099 0.781 1.003
H -3.267 0.388 -3.079
C -1.800 1.381 -1.851
H 2.845 -0.655 3.865
H -3.005 -0.390 -1.522
C 0.708 -0.177 0.666

Structure: C=CO[C@H](/C=C/CC)[N+](=O)[O-]